## Computed heats of reaction (gas phase, 298.15 K, from a machine-learned potential, ±3 kJ/mol)

reaction: type | reaction enthalpy (kJ/mol) | Gibbs energy of reaction (kJ/mol)
C=CC(NC(=O)c1ccccc1)SC + nitric acid, O[N+](=O)[O-] ⇌ C=CC(NC(=O)c1ccccc1[N+](=O)[O-])SC + water, O: nitration of the aromatic ring with nitric acid | -103.9 | -97.7
C=CC(NC(=O)c1ccccc1)SC + water, O ⇌ C=CC(N)SC + benzoic acid, O=C(O)c1ccccc1: hydrolysis of the C(=O)-N bond | 19.0 | 11.5
N#Cc1ccc(CC(=O)SCCO)cc1 + methane, C ⇌ ethanol, CCO + CSC(=O)Cc1ccc(C#N)cc1: exchange of groups with methane | 17.3 | 2.4
N#Cc1ccc(CC(=O)SCCO)cc1 ⇌ C=CSC(=O)Cc1ccc(C#N)cc1 + water, O: loss of water | 43.3 | -7.8